Calculated geometry (isolated molecules, Å, at the energy minimum):

28
C12H12N2OS
C -1.438 -0.406 -0.518
H 4.234 -2.055 0.844
H 2.503 -3.752 1.344
H -0.676 -1.309 -2.264
H 0.237 -3.522 0.393
H 1.407 0.109 -1.545
C 0.991 -2.775 0.177
H -3.671 0.443 1.862
H 3.681 -0.128 -0.608
C 3.241 -1.955 0.431
H -1.281 -2.464 -1.068
C -1.675 1.823 -0.255
O -0.148 3.405 -1.783
H -0.107 4.942 0.710
C 1.654 -0.740 -0.921
C 0.674 -1.695 -0.644
S -1.224 3.504 -0.781
H -1.181 3.810 1.588
C 2.929 -0.871 -0.386
C -2.374 -0.602 0.491
H 0.398 3.243 0.935
C -0.447 3.914 0.793
N -2.586 1.763 0.712
C -2.930 0.526 1.078
C -0.723 -1.537 -1.200
N -1.094 0.832 -0.902
H -2.662 -1.594 0.805
C 2.269 -2.907 0.711

Structure: C[S@@](=O)c1nccc(Cc2ccccc2)n1

15
C5H5ClN2OS
H -2.542 0.622 -1.844
S 2.035 0.496 -0.565
C 2.321 -1.144 0.126
C -1.377 0.463 1.295
C 0.245 0.460 -0.250
C -1.864 0.565 -1.003
C -2.342 0.532 0.294
N -0.556 0.532 -1.293
N -0.083 0.432 1.046
H -3.395 0.561 0.525
H 1.991 -1.157 1.161
Cl -1.864 0.418 2.945
O 2.259 0.406 -2.015
H 3.392 -1.317 0.059
H 1.782 -1.869 -0.481

Structure: C[S@@](=O)c1nccc(Cl)n1

25
C12H9N3S
S 1.339 2.657 -2.849
H -0.667 -2.782 3.296
C 1.663 1.684 -1.435
H 3.734 2.325 -1.300
N 0.695 0.939 -0.916
N -4.021 -3.611 2.854
N 2.188 0.171 0.774
C -0.085 -0.614 0.748
C -1.356 -0.613 0.171
C -0.851 -2.174 2.423
C -0.396 2.285 -3.129
H -1.536 -0.004 -0.702
C -2.121 -2.167 1.841
H -3.357 -1.386 0.270
H -0.681 2.866 -4.002
H -0.990 2.583 -2.271
C 2.948 1.716 -0.879
C -3.171 -2.966 2.403
C 1.003 0.213 0.171
H 4.114 0.899 0.723
H -0.532 1.226 -3.324
H 1.146 -1.392 2.313
C 3.149 0.930 0.234
C -2.372 -1.385 0.712
C 0.159 -1.400 1.876

Structure: CSc1ccnc(-c2ccc(C#N)cc2)n1

24
C11H9ClN2S
H 3.104 -1.929 2.747
Cl 4.991 0.132 2.271
C -0.562 -0.672 0.187
S -2.937 1.261 -2.229
C 2.846 0.831 0.792
C -2.462 -1.904 0.119
C 3.387 -0.101 1.667
C 0.812 -0.473 0.700
N -1.222 -1.752 0.601
H 3.428 1.691 0.495
C 1.376 -1.398 1.580
C 2.662 -1.217 2.066
H -1.336 2.848 -1.401
C -2.261 0.088 -1.124
C 1.559 0.641 0.312
C -3.044 -1.011 -0.754
C -1.571 2.420 -2.370
H -1.914 3.195 -3.050
N -1.030 0.260 -0.661
H 0.794 -2.258 1.878
H -3.000 -2.781 0.453
H -0.695 1.924 -2.777
H 1.121 1.355 -0.369
H -4.046 -1.149 -1.133

Structure: CSc1ccnc(-c2ccc(Cl)cc2)n1

24
C9H12N2S
H 2.825 -0.054 -1.018
H 2.175 1.556 -1.389
H -0.941 -1.231 -3.819
C -1.001 -0.437 -0.148
H -1.964 -0.403 1.728
H 3.556 0.920 -2.319
N -2.099 -0.987 -0.663
C 0.139 -0.418 -2.120
C -1.002 -0.114 1.309
H 1.058 1.144 3.274
H 0.011 -1.559 2.729
H 1.073 -0.700 1.585
C -0.958 -1.001 -2.764
H -1.416 2.025 1.928
C 0.116 0.700 2.963
H -2.946 -1.711 -2.399
N 0.123 -0.138 -0.824
C 0.167 -0.631 2.184
S 1.566 -0.054 -3.064
H 0.102 1.740 1.039
C -0.609 1.319 1.749
C -2.056 -1.262 -1.976
C 2.631 0.664 -1.808
H -0.547 0.630 3.824

Structure: CSc1ccnc(C2CCC2)n1